Vibrations of CO[C@H](F)CC(C)=O, C5H9FO2 (calculated, gas phase, harmonic)

Harmonic vibrations (cm^-1): 44, 77, 97, 150, 171, 195, 277, 326, 390, 479, 547, 569, 621, 828, 875, 955, 993, 1052, 1088, 1098, 1181, 1188, 1189, 1238, 1282, 1326, 1393, 1399, 1424, 1471, 1480, 1484, 1488, 1502, 1521, 1775, 3032, 3042, 3052, 3080, 3112, 3113, 3144, 3164, 3167
Zero-point energy: 3.786 eV
Entropy at 298.15 K (vibrations below 60 cm^-1 counted as 60): 398.6 J/(mol K)
Rotational constants (GHz): 3.143, 1.290, 1.127